Electron affinities of radicals (computed, isolated molecules, 298.15 K, ±0.5 kcal/mol)

| radical | anion | electron affinity (kcal/mol) |
| --- | --- | --- |
| [O]Cc1nc(C=O)cs1 | O=Cc1csc(C[O-])n1 | 66.0 |